Computed conformers of CNC(F)(F)c1nnon1 (gas phase, atoms numbered as in the SMILES, hydrogens last, ±0.4 kJ/mol):

conformer,shape,relative energy (kJ/mol)
1,C1-N2-C3-F4 64°; N2-C3-C6-N7 41°,0.0
2,C1-N2-C3-F4 -57°; N2-C3-C6-N7 62°,4.8
3,C1-N2-C3-F4 -65°; N2-C3-C6-N7 53°,7.6
4,C1-N2-C3-F4 177°; N2-C3-C6-N7 164°,8.9